Reaction thermochemistry, calculated (isolated molecules, 298.15 K, ±3 kJ/mol):

| reaction | type | ΔH (kJ/mol) | Gibbs energy of reaction (kJ/mol) |
| --- | --- | --- | --- |
| C=CCC(=O)CC(O)[N+](=O)[O-] + CO (methanol) = C=CCC(O)(CC(O)[N+](=O)[O-])OC | addition of methanol to the carbonyl group | -39 | 20 |